# Calculated conformers of CS/C=C\[C@@H]1C[C@H]1CN (isolated molecules, atoms numbered as in the SMILES, hydrogens last, machine-learned potential, ±0.4 kJ/mol)

conformer: shape, ΔE (kJ/mol)
- 1: C1-S2-C3-C4 173°; C3-C4-C5-C6 -164°; C6-C7-C8-N9 148°; C7-C8-N9-H21 63°, 0.0
- 2: C1-S2-C3-C4 -161°; C3-C4-C5-C6 -148°; C6-C7-C8-N9 153°; C7-C8-N9-H21 -179°, 0.1
- 3: C1-S2-C3-C4 -178°; C3-C4-C5-C6 -157°; C6-C7-C8-N9 152°; C7-C8-N9-H21 -60°, 0.4
- 4: C1-S2-C3-C4 177°; C3-C4-C5-C6 127°; C6-C7-C8-N9 -82°; C7-C8-N9-H21 -63°, 5.0
- 5: C1-S2-C3-C4 -70°; C3-C4-C5-C6 -156°; C6-C7-C8-N9 148°; C7-C8-N9-H21 -179°, 6.3